**Conformers (calculated, gas phase, atoms numbered as in the SMILES, hydrogens last, from a machine-learned potential, ±0.1 kcal/mol)**

**C/C(=C\[S@](C)=O)CC(=O)O**

conformer: shape | energy above the lowest (kcal/mol)
1: C2-C3-S4-C5 -113°; C1-C2-C7-C8 69°; C2-C7-C8-O9 6°; C7-C8-O10-H20 -179° | 0.00
2: C2-C3-S4-C5 -114°; C1-C2-C7-C8 -67°; C2-C7-C8-O9 -2°; C7-C8-O10-H20 179° | 0.96
3: C2-C3-S4-C5 -119°; C1-C2-C7-C8 -72°; C2-C7-C8-O9 84°; C7-C8-O10-H20 177° | 1.12
4: C2-C3-S4-C5 -120°; C1-C2-C7-C8 73°; C2-C7-C8-O9 87°; C7-C8-O10-H20 179° | 1.19

**C/C(=C/[S@](C)=O)CCO**

1: C2-C3-S4-C5 159°; C1-C2-C7-C8 74°; C2-C7-C8-O9 50°; C7-C8-O9-H21 40°; hydrogen bond O9-H···O6 1.86 Å | 0.00
2: C2-C3-S4-C5 87°; C1-C2-C7-C8 -77°; C2-C7-C8-O9 -55°; C7-C8-O9-H21 -40°; hydrogen bond O9-H···O6 1.89 Å | 0.99
3: C2-C3-S4-C5 -121°; C1-C2-C7-C8 -89°; C2-C7-C8-O9 -66°; C7-C8-O9-H21 -62° | 2.70
4: C2-C3-S4-C5 -164°; C1-C2-C7-C8 122°; C2-C7-C8-O9 -39°; C7-C8-O9-H21 94°; hydrogen bond O9-H···O6 2.02 Å | 2.91
5: C2-C3-S4-C5 -115°; C1-C2-C7-C8 -77°; C2-C7-C8-O9 -59°; C7-C8-O9-H21 61° | 3.15

**C/C(=C\[S@](C)=O)CCO**

1: C2-C3-S4-C5 -136°; C1-C2-C7-C8 -85°; C2-C7-C8-O9 -67°; C7-C8-O9-H21 62° | 0.00
2: C2-C3-S4-C5 -123°; C1-C2-C7-C8 80°; C2-C7-C8-O9 65°; C7-C8-O9-H21 -52° | 0.57
3: C2-C3-S4-C5 -113°; C1-C2-C7-C8 90°; C2-C7-C8-O9 -62°; C7-C8-O9-H21 -178° | 1.38
4: C2-C3-S4-C5 -121°; C1-C2-C7-C8 -177°; C2-C7-C8-O9 -69°; C7-C8-O9-H21 -177° | 1.41
5: C2-C3-S4-C5 -118°; C1-C2-C7-C8 179°; C2-C7-C8-O9 -180°; C7-C8-O9-H21 -179° | 1.65

**C/C(=C\[S@](C)=O)CF**

1: C2-C3-S4-C5 125°; C1-C2-C7-F8 -180° | 0.00
2: C2-C3-S4-C5 122°; C1-C2-C7-F8 -178° | 0.00
3: C2-C3-S4-C5 -118°; C1-C2-C7-F8 54° | 0.17
4: C2-C3-S4-C5 169°; C1-C2-C7-F8 180° | 0.85